# Computed enthalpies of isomers (isolated molecules, 298.15 K)

## C13H17BrN4O4 (±0.014 eV)

{"isomer": "CNc1nc(C(=O)N(CO)[C@@]2(O)CC[C@H]2Br)ncc1C(C)=O", "relative_enthalpy_ev": 0.000}
{"isomer": "CNc1nc(C(=O)N(CO)[C@@]2(O)CC[C@@H]2Br)ncc1C(C)=O", "relative_enthalpy_ev": 0.023}

## C7H14NO2P (±0.02 eV)

{"isomer": "CP(C)[C@@H](NC1CC1)C(=O)O", "relative_enthalpy_ev": 0.000}
{"isomer": "CP(C)COCOCCC#N", "relative_enthalpy_ev": 0.528}

## C9H7F2N (±0.01 eV)

{"isomer": "F/C=C/C=N/c1ccc(F)cc1", "relative_enthalpy_ev": 0.000}
{"isomer": "F/C=C\\C=N\\c1ccc(F)cc1", "relative_enthalpy_ev": 0.001}
{"isomer": "F/C=C/C=N\\c1ccc(F)cc1", "relative_enthalpy_ev": 0.118}
{"isomer": "F/C=C\\C=N/c1ccc(F)cc1", "relative_enthalpy_ev": 0.122}